**Calculated bond strengths (isolated molecules, 298.15 K, some bonds left out, ±0.4 kcal/mol)**

C=Cc1c(OP(C)C)c([N+](=O)[O-])cc(C(F)(F)F)c1N(O)C#N:

| bond | radicals formed | bond dissociation enthalpy (kcal/mol) |
| --- | --- | --- |
| C-C | vinyl radical ([CH]=C) + CP(C)Oc1[c]c(N(O)C#N)c(C(F)(F)F)cc1[N+](=O)[O-] | 118.4 |
| C-O | C=Cc1[c]c([N+](=O)[O-])cc(C(F)(F)F)c1N(O)C#N + CP(C)[O] | 69.4 |
| O-P | C=Cc1c([O])c([N+](=O)[O-])cc(C(F)(F)F)c1N(O)C#N + C[P]C | 71.1 |
| C-P | C=Cc1c(O[P]C)c([N+](=O)[O-])cc(C(F)(F)F)c1N(O)C#N + methyl radical ([CH3]) | 74.7 |
| C-C | C=Cc1c(N(O)C#N)[c]cc([N+](=O)[O-])c1OP(C)C + F[C](F)F | 110.7 |
| C-F | C=Cc1c(OP(C)C)c([N+](=O)[O-])cc([C](F)F)c1N(O)C#N + fluorine atom ([F]) | 120.5 |
| C-N | C=Cc1[c]c(C(F)(F)F)cc([N+](=O)[O-])c1OP(C)C + N#C[N]O | 74.9 |
| N-O | C=Cc1c([N]C#N)c(C(F)(F)F)cc([N+](=O)[O-])c1OP(C)C + hydroxyl radical ([OH]) | 42.4 |
| C-N | C=Cc1c([N]O)c(C(F)(F)F)cc([N+](=O)[O-])c1OP(C)C + [C]#N | 86.0 |
| C-H | [CH]=Cc1c(OP(C)C)c([N+](=O)[O-])cc(C(F)(F)F)c1N(O)C#N + hydrogen atom ([H]) | 111.8 |
| C-H | C=[C]c1c(OP(C)C)c([N+](=O)[O-])cc(C(F)(F)F)c1N(O)C#N + hydrogen atom ([H]) | 100.5 |
| C-H | [CH2]P(C)Oc1c([N+](=O)[O-])cc(C(F)(F)F)c(N(O)C#N)c1C=C + hydrogen atom ([H]) | 100.3 |
| C-H | C=Cc1c(OP(C)C)c([N+](=O)[O-])[c]c(C(F)(F)F)c1N(O)C#N + hydrogen atom ([H]) | 117.1 |
| O-H | C=Cc1c(OP(C)C)c([N+](=O)[O-])cc(C(F)(F)F)c1N([O])C#N + hydrogen atom ([H]) | 80.8 |

CCC=NCC=O:

| bond | radicals formed | bond dissociation enthalpy (kcal/mol) |
| --- | --- | --- |
| C-C | methyl radical ([CH3]) + [CH2]C=NCC=O | 79.0 |
| C-C | ethyl radical ([CH2]C) + [CH]=NCC=O | 91.0 |
| C-N | CCC=[N] + [CH2]C=O | 67.1 |
| C-C | [CH2]N=CCC + formyl radical ([CH]=O) | 71.3 |
| C-H | [CH2]CC=NCC=O + hydrogen atom ([H]) | 101.9 |
| C-H | C[CH]C=NCC=O + hydrogen atom ([H]) | 87.1 |
| C-H | CC[C]=NCC=O + hydrogen atom ([H]) | 97.4 |
| C-H | CCC=N[CH]C=O + hydrogen atom ([H]) | 82.5 |
| C-H | CCC=NC[C]=O + hydrogen atom ([H]) | 90.1 |

C=COC(=O)CF:

| bond | radicals formed | bond dissociation enthalpy (kcal/mol) |
| --- | --- | --- |
| C-O | vinyl radical ([CH]=C) + [O]C(=O)CF | 102.2 |
| C-O | C=C[O] + O=[C]CF | 75.4 |
| C-C | C=CO[C]=O + [CH2]F | 90.7 |
| C-F | [CH2]C(=O)OC=C + fluorine atom ([F]) | 103.7 |
| C-H | [CH]=COC(=O)CF + hydrogen atom ([H]) | 114.2 |
| C-H | C=[C]OC(=O)CF + hydrogen atom ([H]) | 113.4 |
| C-H | C=COC(=O)[CH]F + hydrogen atom ([H]) | 93.3 |